Calculated conformers of C=C[C@@H]1NC(=O)[C@H]1Cl (isolated molecules, atoms numbered as in the SMILES, hydrogens last, from a machine-learned potential, ±0.4 kJ/mol):

conformer  shape              energy above the lowest (kJ/mol)
1          C1-C2-C3-N4 -133°  0.00
2          C1-C2-C3-N4 3°     0.65